# Calculated reaction enthalpies from bond strengths (gas phase, 298.15 K, bond dissociation enthalpies in kJ/mol, from a machine-learned potential, ±2 kJ/mol)

CN(C)CC#CCC1CC1 + chlorine (ClCl) -> CN(C)CC#CCCl + chlorocyclopropane (ClC1CC1): ΔH -68 kJ/mol
  broken: C-C in CN(C)CC#CCC1CC1 367, Cl-Cl in chlorine (ClCl) 242
  formed: C-Cl in CN(C)CC#CCCl 293, C-Cl in chlorocyclopropane (ClC1CC1) 384